Conformers (calculated, isolated molecules, atoms numbered as in the SMILES, hydrogens last, ±0.1 kcal/mol)

COC(=O)[C@@H]1CCSC[C@@]1(CO)C(C)(C)C:

{"conformer": "1", "shape": "C1-O2-C3-O4 2°; O2-C3-C5-C6 -100°; C9-C10-C11-O12 164°; C10-C11-O12-H29 70°; C9-C10-C13-C14 45°; C3 on C5 equatorial; C11 on C10 axial; C13 on C10 equatorial; hydrogen bond O12-H···O4 1.88 Å", "delta_e_kcal_per_mol": 0.00}
{"conformer": "2", "shape": "C1-O2-C3-O4 1°; O2-C3-C5-C6 -116°; C9-C10-C11-O12 45°; C10-C11-O12-H29 -87°; C9-C10-C13-C14 -164°; C3 on C5 equatorial; C11 on C10 axial; C13 on C10 equatorial", "delta_e_kcal_per_mol": 1.30}
{"conformer": "3", "shape": "C1-O2-C3-O4 3°; O2-C3-C5-C6 -117°; C9-C10-C11-O12 179°; C10-C11-O12-H29 58°; C9-C10-C13-C14 71°; C3 on C5 equatorial; C11 on C10 axial; C13 on C10 equatorial; hydrogen bond O12-H···O4 1.86 Å", "delta_e_kcal_per_mol": 1.63}
{"conformer": "4", "shape": "C1-O2-C3-O4 -2°; O2-C3-C5-C6 71°; C9-C10-C11-O12 164°; C10-C11-O12-H29 68°; C9-C10-C13-C14 46°; C3 on C5 equatorial; C11 on C10 axial; C13 on C10 equatorial", "delta_e_kcal_per_mol": 3.23}

COC(=O)[C@@H]1CCSC[C@]1(CO)C(C)(C)C:

{"conformer": "1", "shape": "C1-O2-C3-O4 1°; O2-C3-C5-C6 -113°; C9-C10-C11-O12 -35°; C10-C11-O12-H29 80°; C9-C10-C13-C14 73°; C3 on C5 axial; C11 on C10 axial; C13 on C10 equatorial", "delta_e_kcal_per_mol": 0.00}
{"conformer": "2", "shape": "C1-O2-C3-O4 -2°; O2-C3-C5-C6 62°; C9-C10-C11-O12 -36°; C10-C11-O12-H29 82°; C9-C10-C13-C14 -47°; C3 on C5 axial; C11 on C10 axial; C13 on C10 equatorial", "delta_e_kcal_per_mol": 0.87}
{"conformer": "3", "shape": "C1-O2-C3-O4 -2°; O2-C3-C5-C6 64°; C9-C10-C11-O12 179°; C10-C11-O12-H29 -170°; C9-C10-C13-C14 -163°; C3 on C5 axial; C11 on C10 axial; C13 on C10 equatorial", "delta_e_kcal_per_mol": 2.54}

C[C@@H]1C[C@H](C#N)c2ccncc2O1:

{"conformer": "1", "shape": "differs in other angles", "delta_e_kcal_per_mol": 0.00}
{"conformer": "2", "shape": "differs in other angles", "delta_e_kcal_per_mol": 1.71}

O=C(COC(F)(F)F)OCC1CC1:

{"conformer": "1", "shape": "O1-C2-C3-O4 -7°; C2-C3-O4-C5 -94°; C3-O4-C5-F6 174°; O1-C2-O9-C10 -3°; C2-O9-C10-C11 -95°", "delta_e_kcal_per_mol": 0.00}
{"conformer": "2", "shape": "O1-C2-C3-O4 6°; C2-C3-O4-C5 94°; C3-O4-C5-F6 67°; O1-C2-O9-C10 -1°; C2-O9-C10-C11 -76°", "delta_e_kcal_per_mol": 0.08}
{"conformer": "3", "shape": "O1-C2-C3-O4 167°; C2-C3-O4-C5 -90°; C3-O4-C5-F6 51°; O1-C2-O9-C10 -3°; C2-O9-C10-C11 -78°", "delta_e_kcal_per_mol": 0.09}
{"conformer": "4", "shape": "O1-C2-C3-O4 6°; C2-C3-O4-C5 -178°; C3-O4-C5-F6 -179°; O1-C2-O9-C10 2°; C2-O9-C10-C11 77°", "delta_e_kcal_per_mol": 0.32}
{"conformer": "5", "shape": "O1-C2-C3-O4 4°; C2-C3-O4-C5 95°; C3-O4-C5-F6 -52°; O1-C2-O9-C10 1°; C2-O9-C10-C11 -177°", "delta_e_kcal_per_mol": 0.36}